## Geometry (computed, gas phase, Å, at the energy minimum)

26
C6H14NO3PS
H 0.5407 -0.2890 -3.0592
H -2.5623 -2.4151 -1.9866
O 2.4835 1.8520 2.9571
H -1.7462 -1.4984 -3.2716
H 0.1700 2.9311 1.7016
H -1.5382 0.7067 -1.9936
C -0.9663 1.1352 1.2052
H 0.7996 -0.9492 1.6551
C -1.5946 -2.1570 -2.4147
H 1.5392 -0.2022 -1.5851
N -0.7280 1.1547 -0.1276
C -1.4326 0.2455 -1.0099
H -0.2716 1.8906 3.0820
C 0.8712 -0.8333 -2.1724
H 2.4518 -0.9202 2.3402
H 1.0554 -0.5315 3.3849
H -1.1237 -3.0769 -2.7583
O -1.9036 0.5605 1.7278
C 0.0443 1.9032 2.0432
P -0.5403 -1.3777 -1.1313
S 1.6869 1.2194 1.9514
H 1.4392 -1.7077 -2.4882
O 2.1003 1.2853 0.5723
C 1.4603 -0.4745 2.3783
H 0.1871 1.4736 -0.4100
H -2.4220 0.0749 -0.5905
SMILES: CP(C)CNC(=O)CS(C)(=O)=O

20
C7H11NO
C -0.0090 1.1606 -2.1199
H 0.7346 0.6782 -1.4857
H -1.1224 -0.6379 -2.5163
H 0.0895 -1.8443 2.8746
C -1.0685 -0.4145 0.2256
C 1.8126 -0.7574 2.3226
H -2.0271 0.8394 -2.7964
H 1.1917 0.7795 1.1096
H -2.1796 1.2535 -0.3693
H 0.4101 1.2428 -3.1210
C 0.5946 -1.5966 1.9416
N 1.9087 0.4536 1.7304
O 2.6308 -1.1874 3.1106
H 0.9825 -2.5329 1.5413
C -0.3323 -0.9767 1.0002
H -2.8819 -0.2911 -0.8044
H -0.1751 2.1705 -1.7424
H 2.6857 1.0402 1.9700
C -1.3051 0.3656 -2.1300
C -1.9398 0.2549 -0.7412
SMILES: CCCC#CCC(N)=O

30
C13H10N4O3
O -1.4973 -1.8379 1.9611
H -1.8180 0.8252 -0.8832
H 4.7519 2.0750 -3.0920
N -2.3500 -2.6176 3.9016
O 4.3129 0.7790 -0.2712
O -3.0114 -0.7753 0.6482
H 5.9248 1.4924 -1.9833
H 3.0507 3.3598 -2.9994
H -1.0904 2.5265 -2.3533
N -4.2306 -4.0865 3.9179
C -0.8081 0.5827 -0.5703
C -0.6707 -0.3425 0.3900
H -3.2083 -3.4771 5.5770
C 2.2830 2.7664 -2.5226
N 4.9942 1.8310 -2.1510
H 1.9244 0.2817 -0.2691
C -3.2641 -3.3974 4.5011
H 0.2826 -0.6512 0.7913
C -0.0497 2.3135 -2.1478
C -2.4671 -2.5569 2.6034
C -1.8694 -0.9695 0.9592
H -3.5777 -3.2226 0.8497
C -3.4694 -3.2617 1.9217
C 4.0377 1.3992 -1.2800
C 0.2745 1.3091 -1.2303
C 1.6213 1.0429 -0.9738
C 0.9468 3.0423 -2.7838
H 0.6831 3.8278 -3.4770
N -4.3279 -4.0151 2.5851
C 2.6222 1.7567 -1.6194
SMILES: NC(=O)c1cccc(/C=C/C(=O)Oc2cnncn2)c1